**Calculated vibrations (isolated molecules, harmonic)**

**CSc1csc(C(C)(C)C)n1, C8H13NS2**

Vibrational wavenumbers, cm⁻¹: 14, 24, 104, 123, 142, 195, 227, 244, 281, 286, 295, 312, 319, 349, 395, 419, 472, 558, 604, 685, 699, 732, 736, 834, 868, 923, 951, 959, 968, 982, 996, 1044, 1053, 1101, 1119, 1246, 1263, 1296, 1300, 1356, 1396, 1401, 1427, 1467, 1470, 1483, 1491, 1493, 1495, 1506, 1510, 1511, 1536, 3030, 3032, 3036, 3059, 3106, 3109, 3110, 3114, 3127, 3134, 3152, 3168, 3262
Zero-point energy: 123.1 kcal/mol
Entropy at 298.15 K (vibrations below 60 cm^-1 counted as 60): 466.3 J/(mol K)
Rotational constants (GHz): 1.437, 0.547, 0.440

**N/C=C/[C@H](O)[SiH3], C3H9NOSi**

Vibrational wavenumbers, cm⁻¹: 75, 142, 170, 200, 221, 312, 346, 365, 446, 473, 605, 627, 647, 780, 844, 936, 957, 962, 969, 1015, 1048, 1133, 1177, 1231, 1299, 1332, 1355, 1395, 1657, 1722, 2247, 2254, 2262, 2984, 3138, 3169, 3574, 3681, 3808
Zero-point energy: 73.7 kcal/mol
Entropy at 298.15 K (vibrations below 60 cm^-1 counted as 60): 371.8 J/(mol K)
Rotational constants (GHz): 5.179, 1.370, 1.160